## Calculated bond dissociation enthalpies (gas phase, 298.15 K, some bonds left out, machine-learned potential, ±1.8 kJ/mol)

### CC(=O)OCC#N

bond: radicals formed; bond dissociation enthalpy (kJ/mol)
C-C: [CH2]OC(C)=O + [C]#N; 478.2
C-O: acetyl radical, C[C]=O + N#CC[O]; 419.5
C-H: [CH2]C(=O)OCC#N + hydrogen atom, [H]; 412.7
C-C: methyl radical, [CH3] + N#CCO[C]=O; 404.3
C-H: CC(=O)O[CH]C#N + hydrogen atom, [H]; 378.0
C-O: CC([O])=O + [CH2]C#N; 318.7

### NC(CC(F)F)C(=O)O

C-F: NC(C[CH]F)C(=O)O + fluorine atom, [F]; 507.1
C-O: NC([C]=O)CC(F)F + hydroxyl radical, [OH]; 456.0
C-H: NC([CH]C(F)F)C(=O)O + hydrogen atom, [H]; 431.8
N-H: [NH]C(CC(F)F)C(=O)O + hydrogen atom, [H]; 430.4
C-H: NC(C[C](F)F)C(=O)O + hydrogen atom, [H]; 429.0
C-C: [CH2]C(N)C(=O)O + F[CH]F; 403.8
C-C: N[CH]CC(F)F + O=[C]O; 356.2
C-N: amino radical, [NH2] + O=C(O)[CH]CC(F)F; 339.4
C-H: N[C](CC(F)F)C(=O)O + hydrogen atom, [H]; 329.1
C-C: N[CH]C(=O)O + [CH2]C(F)F; 303.4

### NC(=O)C1=CCC1

N-H: [NH]C(=O)C1=CCC1 + hydrogen atom, [H]; 464.9
C-H: NC(=O)C1=[C]CC1 + hydrogen atom, [H]; 463.6
C-C: N[C]=O + [C]1=CCC1; 421.9
C-N: amino radical, [NH2] + O=[C]C1=CCC1; 409.1
C-H: NC(=O)C1=CC[CH]1 + hydrogen atom, [H]; 386.2
C-H: NC(=O)C1=C[CH]C1 + hydrogen atom, [H]; 370.3